Enthalpies of homolysis, calculated (isolated molecules, 298.15 K, ±0.5 kcal/mol)

**C#Cc1coc(C#N)n1**

bond: radicals formed, enthalpy of homolysis (kcal/mol)
C-C: [C]#C + N#Cc1n[c]co1, 144.8
C-C: C#Cc1co[c]n1 + [C]#N, 132.8
C-H: [C]#Cc1coc(C#N)n1 + [H], 132.6
C-H: C#Cc1[c]oc(C#N)n1 + [H], 122.8

**COC(=O)C1CCCC(C(C)C)C1**

C-O: [CH3] + CC(C)C1CCCC(C([O])=O)C1, 86.9
C-O: C[O] + CC(C)C1CCCC([C]=O)C1, 100.0
C-C: CO[C]=O + CC(C)C1C[CH]CCC1, 92.8
C-C: COC(=O)C1C[CH]CCC1 + C[CH]C, 85.6
C-C: C[CH]C1CCCC(C(=O)OC)C1 + [CH3], 86.9
C-H: [CH2]OC(=O)C1CCCC(C(C)C)C1 + [H], 99.2
C-H: COC(=O)[C]1CCCC(C(C)C)C1 + [H], 90.9
C-H: COC(=O)C1[CH]CCC(C(C)C)C1 + [H], 99.8
C-H: COC(=O)C1C[CH]CC(C(C)C)C1 + [H], 99.1
C-H: COC(=O)C1CC[CH]C(C(C)C)C1 + [H], 99.0
C-H: COC(=O)C1CCC[C](C(C)C)C1 + [H], 96.9
C-H: COC(=O)C1CCCC([C](C)C)C1 + [H], 96.4
C-H: [CH2]C(C)C1CCCC(C(=O)OC)C1 + [H], 101.3
C-H: COC(=O)C1[CH]C(C(C)C)CCC1 + [H], 99.5

**CC#CCOCC(C)(C)C**

C-C: [CH3] + [C]#CCOCC(C)(C)C, 125.5
C-C: [C]#CC + [CH2]OCC(C)(C)C, 119.0
C-O: [CH2]C#CC + CC(C)(C)C[O], 71.6
C-O: CC#CC[O] + [CH2]C(C)(C)C, 87.9
C-C: [CH2]OCC#CC + C[C](C)C, 85.3
C-C: CC#CCOC[C](C)C + [CH3], 88.5
C-H: [CH2]C#CCOCC(C)(C)C + [H], 91.0
C-H: CC#C[CH]OCC(C)(C)C + [H], 84.2
C-H: CC#CCO[CH]C(C)(C)C + [H], 96.3
C-H: [CH2]C(C)(C)COCC#CC + [H], 102.5

**CC(C)(C)C1CC(Cc2ccccc2)CO1**

C-C: [CH3] + C[C](C)C1CC(Cc2ccccc2)CO1, 87.9
C-C: C[C](C)C + [CH]1CC(Cc2ccccc2)CO1, 83.1
C-C: CC(C)(C)C1C[CH]CO1 + [CH2]c1ccccc1, 76.3
C-C: [CH2]C1COC(C(C)(C)C)C1 + [c]1ccccc1, 103.0
C-H: [CH2]C(C)(C)C1CC(Cc2ccccc2)CO1 + [H], 101.7
C-H: CC(C)(C)[C]1CC(Cc2ccccc2)CO1 + [H], 93.0
C-H: CC(C)(C)C1[CH]C(Cc2ccccc2)CO1 + [H], 97.8
C-H: CC(C)(C)C1C[C](Cc2ccccc2)CO1 + [H], 97.1
C-H: CC(C)(C)C1CC([CH]c2ccccc2)CO1 + [H], 88.3
C-H: CC(C)(C)C1CC(Cc2[c]cccc2)CO1 + [H], 112.2
C-H: CC(C)(C)C1CC(Cc2c[c]ccc2)CO1 + [H], 112.4
C-H: CC(C)(C)C1CC(Cc2cc[c]cc2)CO1 + [H], 112.9
C-H: CC(C)(C)C1CC(Cc2ccccc2)[CH]O1 + [H], 93.4

**CSCNS(C)(=O)=O**

C-S: [CH3] + CS(=O)(=O)NC[S], 75.6
C-S: C[S] + [CH2]NS(C)(=O)=O, 69.1
C-N: [CH2]SC + CS([NH])(=O)=O, 81.2
N-S: CSC[NH] + C[S](=O)=O, 74.9
C-S: CSCN[S](=O)=O + [CH3], 75.1
C-H: [CH2]SCNS(C)(=O)=O + [H], 95.2
C-H: CS[CH]NS(C)(=O)=O + [H], 92.2
N-H: CSC[N]S(C)(=O)=O + [H], 100.6
C-H: [CH2]S(=O)(=O)NCSC + [H], 103.8

**N#Cn1nnc(Br)n1**

C-N: [C]#N + BrC1=N[N]N=N1, 103.8
C-Br: N#Cn1n[c]nn1 + [Br], 86.1

**CSC1CCCC1CCCC1CCCC1**

C-S: [CH3] + [S]C1CCCC1CCCC1CCCC1, 73.4
C-S: C[S] + [CH]1CCCC1CCCC1CCCC1, 70.8
C-C: CSC1[CH]CCC1 + [CH2]CCC1CCCC1, 85.9
C-C: [CH2]C1CCCC1SC + [CH2]CC1CCCC1, 89.4
C-C: [CH2]CC1CCCC1SC + [CH2]C1CCCC1, 88.3
C-C: [CH2]CCC1CCCC1SC + [CH]1CCCC1, 85.4
C-H: [CH2]SC1CCCC1CCCC1CCCC1 + [H], 93.3
C-H: CS[C]1CCCC1CCCC1CCCC1 + [H], 90.5
C-H: CSC1[CH]CCC1CCCC1CCCC1 + [H], 95.6
C-H: CSC1C[CH]CC1CCCC1CCCC1 + [H], 96.3
C-H: CSC1CC[CH]C1CCCC1CCCC1 + [H], 97.9
C-H: CSC1CCC[C]1CCCC1CCCC1 + [H], 93.3
C-H: CSC1CCCC1[CH]CCC1CCCC1 + [H], 99.1
C-H: CSC1CCCC1C[CH]CC1CCCC1 + [H], 98.5
C-H: CSC1CCCC1CC[CH]C1CCCC1 + [H], 98.1
C-H: CSC1CCCC1CCC[C]1CCCC1 + [H], 94.9
C-H: CSC1CCCC1CCCC1[CH]CCC1 + [H], 95.8
C-H: CSC1CCCC1CCCC1C[CH]CC1 + [H], 96.0

**CC(O)C(=O)OCCl**

C-C: [CH3] + O=C([CH]O)OCCl, 75.9
C-O: C[CH]C(=O)OCCl + [OH], 90.3
C-C: C[CH]O + O=[C]OCCl, 90.7
C-O: CC(O)[C]=O + [O]CCl, 97.2
C-O: CC(O)C([O])=O + [CH2]Cl, 88.1
C-Cl: [CH2]OC(=O)C(C)O + [Cl], 82.5
C-H: [CH2]C(O)C(=O)OCCl + [H], 103.1
C-H: C[C](O)C(=O)OCCl + [H], 81.4
O-H: CC([O])C(=O)OCCl + [H], 110.1
C-H: CC(O)C(=O)O[CH]Cl + [H], 99.0